Isomers (computed, gas phase, 298.15 K)

C8H13NO2S (±0.9 kJ/mol)

isomer: relative enthalpy (kJ/mol)
- C[S@@](=O)[C@@H]1NC(=O)[C@H]1C1CCC1: 0
- C[S@@](=O)[C@H]1NC(=O)[C@@H]1C1CCC1: 1
- C[S@@](=O)[C@@H]1NC(=O)[C@@H]1C1CCC1: 6
- C[S@@](=O)[C@H]1NC(=O)[C@H]1C1CCC1: 7

C5H10N2O3S (±2 kJ/mol)

- CS(=O)(=O)C/N=C/CC(N)=O: 0
- CS(=O)(=O)C/C=N/CC(N)=O: 5
- C[S@@](=O)/C=N\OC(=O)CCN: 233
- CN(C)COC(=S)C[N+](=O)[O-]: 328

C10H11NO (±2 kJ/mol)

- C=NC(=O)Cc1ccc(C)cc1: 0
- C=NC(=O)CCc1ccccc1: 5
- O=CC/N=C/Cc1ccccc1: 47
- O=CC/C=N/Cc1ccccc1: 48

C16H18N2O5S (±1.4 kJ/mol)

- C=C[C@@H]1c2nc(C=O)oc2[C@@H]1C(=O)O[C@@H]1CC[C@H](NC(C)=O)SC1: 0
- C=C[C@@H]1c2nc(C=O)oc2[C@@H]1C(=O)O[C@@H]1CC[C@@H](NC(C)=O)SC1: 6
- C=C[C@@H]1c2nc(C=O)oc2[C@H]1C(=O)O[C@@H]1CC[C@@H](NC(C)=O)SC1: 7
- C=C[C@@H]1c2nc(C=O)oc2[C@@H]1C(=O)O[C@H]1CC[C@@H](NC(C)=O)SC1: 9